**Calculated bond dissociation enthalpies (gas phase, 298.15 K, ±1.9 kJ/mol)**

C[Si](C)(C)C1=CC1CF

| bond | radicals formed | bond dissociation enthalpy (kJ/mol) |
| --- | --- | --- |
| C-F | [CH2]C1C=C1[Si](C)(C)C + [F] | 454.9 |
| C-Si | C[Si](C)C + FCC1[C]=C1 | 449.9 |
| C-H | C[Si](C)(C)C1=[C]C1CF + [H] | 444.8 |
| C-H | [CH2][Si](C)(C)C1=CC1CF + [H] | 424.2 |
| C-H | C[Si](C)(C)C1=C[C]1CF + [H] | 419.2 |
| C-H | C[Si](C)(C)C1=CC1[CH]F + [H] | 405.7 |
| C-C | C[Si](C)(C)C1=C[CH]1 + [CH2]F | 391.0 |
| C-Si | [CH3] + C[Si](C)C1=CC1CF | 382.1 |

Cc1ccc(C2=CC2CCO)cc1

| bond | radicals formed | bond dissociation enthalpy (kJ/mol) |
| --- | --- | --- |
| C-C | Cc1cc[c]cc1 + OCCC1[C]=C1 | 490.0 |
| C-H | Cc1c[c]c(C2=CC2CCO)cc1 + [H] | 476.6 |
| C-H | Cc1[c]cc(C2=CC2CCO)cc1 + [H] | 471.6 |
| C-H | Cc1ccc(C2=[C]C2CCO)cc1 + [H] | 450.6 |
| O-H | Cc1ccc(C2=CC2CC[O])cc1 + [H] | 440.7 |
| C-C | [CH3] + OCCC1C=C1c1cc[c]cc1 | 433.2 |
| C-H | Cc1ccc(C2=C[C]2CCO)cc1 + [H] | 406.6 |
| C-H | Cc1ccc(C2=CC2[CH]CO)cc1 + [H] | 398.9 |
| C-H | Cc1ccc(C2=CC2C[CH]O)cc1 + [H] | 398.0 |
| C-O | [CH2]CC1C=C1c1ccc(C)cc1 + [OH] | 397.5 |
| C-C | Cc1ccc(C2=C[CH]2)cc1 + [CH2]CO | 375.6 |
| C-H | [CH2]c1ccc(C2=CC2CCO)cc1 + [H] | 368.5 |
| C-C | [CH2]C1C=C1c1ccc(C)cc1 + [CH2]O | 346.7 |

Cc1ccc(C2C=C2CC#N)cc1

| bond | radicals formed | bond dissociation enthalpy (kJ/mol) |
| --- | --- | --- |
| C-H | Cc1c[c]c(C2C=C2CC#N)cc1 + [H] | 470.9 |
| C-H | Cc1[c]cc(C2C=C2CC#N)cc1 + [H] | 469.8 |
| C-H | Cc1ccc(C2[C]=C2CC#N)cc1 + [H] | 447.2 |
| C-C | Cc1cc[c]cc1 + N#CCC1=C[CH]1 | 443.2 |
| C-C | [CH2]C1=CC1c1ccc(C)cc1 + [C]#N | 435.1 |
| C-C | [CH3] + N#CCC1=CC1c1cc[c]cc1 | 432.9 |
| C-H | Cc1ccc([C]2C=C2CC#N)cc1 + [H] | 393.0 |
| C-C | Cc1ccc(C2[C]=C2)cc1 + [CH2]C#N | 376.2 |
| C-H | [CH2]c1ccc(C2C=C2CC#N)cc1 + [H] | 372.7 |
| C-H | Cc1ccc(C2C=C2[CH]C#N)cc1 + [H] | 339.2 |

ClC1=CC1

| bond | radicals formed | bond dissociation enthalpy (kJ/mol) |
| --- | --- | --- |
| C-H | ClC1=[C]C1 + [H] | 465.5 |
| C-H | ClC1=C[CH]1 + [H] | 417.4 |
| C-Cl | [Cl] + [C]1=CC1 | 382.8 |

ClC1C=C1

| bond | radicals formed | bond dissociation enthalpy (kJ/mol) |
| --- | --- | --- |
| C-H | ClC1[C]=C1 + [H] | 460.6 |
| C-H | Cl[C]1C=C1 + [H] | 420.4 |
| C-Cl | [Cl] + [CH]1C=C1 | 369.6 |

ClCC1=CC1

| bond | radicals formed | bond dissociation enthalpy (kJ/mol) |
| --- | --- | --- |
| C-H | ClCC1=[C]C1 + [H] | 458.6 |
| C-H | ClCC1=C[CH]1 + [H] | 417.0 |
| C-C | [CH2]Cl + [C]1=CC1 | 411.7 |
| C-H | Cl[CH]C1=CC1 + [H] | 345.5 |
| C-Cl | [Cl] + [CH2]C1=CC1 | 280.7 |

ClCC1=CC1CCl

| bond | radicals formed | bond dissociation enthalpy (kJ/mol) |
| --- | --- | --- |
| C-H | ClCC1=[C]C1CCl + [H] | 458.4 |
| C-C | [CH2]Cl + ClCC1[C]=C1 | 412.4 |
| C-H | ClC[C]1C=C1CCl + [H] | 411.7 |
| C-H | Cl[CH]C1C=C1CCl + [H] | 397.2 |
| C-C | ClCC1=C[CH]1 + [CH2]Cl | 376.0 |
| C-H | Cl[CH]C1=CC1CCl + [H] | 348.9 |
| C-Cl | [CH2]C1C=C1CCl + [Cl] | 340.4 |
| C-Cl | [Cl] + [CH2]C1=CC1CCl | 284.3 |

ClCC1=CC1c1cccs1

| bond | radicals formed | bond dissociation enthalpy (kJ/mol) |
| --- | --- | --- |
| C-H | ClCC1=CC1c1cc[c]s1 + [H] | 492.2 |
| C-H | ClCC1=CC1c1[c]ccs1 + [H] | 484.5 |
| C-H | ClCC1=CC1c1c[c]cs1 + [H] | 481.7 |
| C-C | ClCC1=C[CH]1 + [c]1cccs1 | 460.3 |
| C-H | ClCC1=[C]C1c1cccs1 + [H] | 444.3 |
| C-C | [CH2]Cl + [C]1=CC1c1cccs1 | 398.2 |
| C-H | ClCC1=C[C]1c1cccs1 + [H] | 382.1 |
| C-H | Cl[CH]C1=CC1c1cccs1 + [H] | 351.0 |
| C-Cl | [Cl] + [CH2]C1=CC1c1cccs1 | 286.3 |